Relaxed molecules: calculated positions (Å); atoms in no particular order

33
C9H22N2
C 1.007 1.454 0.099
H -0.416 -3.734 -0.812
C -1.330 -0.728 1.557
N -0.924 -1.728 -0.637
H -1.454 -0.661 -2.350
H -1.054 -2.362 -2.615
H 3.117 1.131 -0.294
H 1.161 -0.368 1.240
H 1.313 1.326 -2.044
H -1.301 0.256 -0.325
H -1.192 0.177 2.147
H 0.241 -1.186 -2.347
N -2.744 -1.075 1.553
C 0.752 -0.054 0.274
H -0.780 -1.514 2.078
H 2.727 2.771 0.231
H 0.901 2.944 -1.468
C 2.486 1.716 0.377
H -3.295 -0.265 1.303
H 0.975 -2.702 -0.461
C 0.696 1.880 -1.335
H -0.898 2.166 0.889
H -2.896 -1.756 0.817
H 0.375 2.005 2.104
H -0.350 1.710 -1.592
H -0.207 -3.074 0.806
C -0.712 -0.519 0.172
H 1.351 -0.566 -0.485
C -0.093 -2.857 -0.253
C -0.783 -1.466 -2.056
H 2.743 1.448 1.403
C 0.171 2.285 1.069
H 0.407 3.344 0.956

Bonds of each atom but hydrogen, with their lengths:
C1: C14 1.539, C18 1.528, C21 1.528, C32 1.527
C3: H11 1.089, N13 1.456, H15 1.092, C27 1.531
N4: C27 1.470, C29 1.453, C30 1.450
N13: C3 1.456, H19 1.011, H23 1.014
C14: C1 1.539, H8 1.095, C27 1.539, H28 1.094
C18: C1 1.528, H7 1.091, H16 1.092, H31 1.091
C21: C1 1.528, H9 1.091, H17 1.092, H25 1.090
C27: C3 1.531, N4 1.470, H10 1.093, C14 1.539
C29: H2 1.089, N4 1.453, H20 1.099, H26 1.087
C30: N4 1.450, H5 1.088, H6 1.090, H12 1.101
C32: C1 1.527, H22 1.091, H24 1.091, H33 1.091

SMILES: CN(C)[C@@H](CN)CC(C)(C)C

Atoms in the order of the SMILES: C29, N4, C30, C27, C3, N13, C14, C1, C18, C21, C32


28
C9H18Si
C -0.542 -0.992 -1.674
C 0.053 -0.221 -2.856
C -0.245 0.783 1.814
H -0.347 2.767 2.821
C -0.046 -0.361 -0.399
H -0.241 -0.685 -3.799
H -0.452 -3.020 -0.899
H -0.323 -2.910 -2.661
H -2.370 -1.450 -2.715
H 1.052 -2.470 -1.643
H 1.143 -0.216 -2.806
Si 2.175 1.215 3.360
H -1.867 0.133 0.511
H -0.573 0.315 2.736
H 1.650 1.404 0.891
H 2.923 -0.058 3.356
C -2.061 -0.984 -1.778
H -0.331 2.836 0.997
C -0.100 2.275 1.890
H 3.145 2.323 3.488
H -0.292 0.813 -2.858
H -2.518 -1.541 -0.960
C -0.035 -2.437 -1.721
H 1.273 1.236 4.533
C 1.136 1.397 1.844
H -2.455 0.033 -1.763
C -0.786 0.157 0.583
H 1.036 -0.344 -0.295

Bonds of each atom but hydrogen, with their lengths:
C1: C2 1.532, C5 1.507, C17 1.523, C23 1.532
C2: C1 1.532, H6 1.091, H11 1.091, H21 1.090
C3: H14 1.085, C19 1.501, C25 1.512, C27 1.483
C5: C1 1.507, C27 1.334, H28 1.087
Si12: H16 1.476, H20 1.478, H24 1.480, C25 1.847
C17: C1 1.523, H9 1.091, H22 1.090, H26 1.091
C19: C3 1.501, H4 1.082, H18 1.080, C25 1.517
C23: C1 1.532, H7 1.091, H8 1.091, H10 1.090
C25: C3 1.512, Si12 1.847, H15 1.083, C19 1.517
C27: C3 1.483, C5 1.334, H13 1.084

Double bond: C5=C27

SMILES: CC(C)(C)/C=C/[C@@H]1C[C@H]1[SiH3]

Atoms in the order of the SMILES: C2, C1, C23, C17, C5, C27, C3, C19, C25, Si12